Bond strengths of CC(C)(C)c1cccc(CN)n1 (calculated, isolated molecules, 298.15 K, ±0.5 kcal/mol)

bond: radicals formed; bond dissociation enthalpy (kcal/mol)
- C-H: CC(C)(C)c1cc[c]c(CN)n1 + [H]; 113.2
- C-H: CC(C)(C)c1[c]ccc(CN)n1 + [H]; 112.1
- C-H: CC(C)(C)c1c[c]cc(CN)n1 + [H]; 111.5
- C-H: [CH2]C(C)(C)c1cccc(CN)n1 + [H]; 102.4
- N-H: CC(C)(C)c1cccc(C[NH])n1 + [H]; 100.0
- C-C: C[C](C)C + NCc1ccc[c]n1; 95.8
- C-C: CC(C)(C)c1ccc[c]n1 + [CH2]N; 91.6
- C-H: CC(C)(C)c1cccc([CH]N)n1 + [H]; 77.1
- C-C: [CH3] + C[C](C)c1cccc(CN)n1; 76.2
- C-N: [CH2]c1cccc(C(C)(C)C)n1 + [NH2]; 75.2